Conformers (calculated, isolated molecules, atoms numbered as in the SMILES, hydrogens last, ±0.1 kcal/mol)

CN(C)[C@H]1CC[C@@H](C(F)F)CC1

conformer  shape                                                                     ΔE (kcal/mol)
1          C1-N2-C4-C5 180°; C6-C7-C8-F9 -177°; N2 on C4 equatorial; C8 on C7 axial  0.00
2          C1-N2-C4-C5 161°; C6-C7-C8-F9 -177°; N2 on C4 equatorial; C8 on C7 axial  0.14
3          C1-N2-C4-C5 -55°; C6-C7-C8-F9 67°; N2 on C4 equatorial; C8 on C7 axial    1.00
4          C1-N2-C4-C5 56°; C6-C7-C8-F9 -59°; N2 on C4 equatorial; C8 on C7 axial    1.37
5          C1-N2-C4-C5 178°; C6-C7-C8-F9 179°                                        3.75

CS[C@@H](NO)c1cn[nH]c1

conformer  shape                                                                    ΔE (kcal/mol)
1          C1-S2-C3-N4 -70°; S2-C3-N4-O5 -71°; C3-N4-O5-H16 95°; S2-C3-C6-C7 84°    0.00
2          C1-S2-C3-N4 -70°; S2-C3-N4-O5 -73°; C3-N4-O5-H16 98°; S2-C3-C6-C7 -91°   0.23
3          C1-S2-C3-N4 63°; S2-C3-N4-O5 180°; C3-N4-O5-H16 126°; S2-C3-C6-C7 -48°   0.91
4          C1-S2-C3-N4 -98°; S2-C3-N4-O5 51°; C3-N4-O5-H16 -54°; S2-C3-C6-C7 64°    1.07
5          C1-S2-C3-N4 168°; S2-C3-N4-O5 -81°; C3-N4-O5-H16 110°; S2-C3-C6-C7 129°  1.12

Cc1cc(C(=O)O)c([Si](C)(C)C)s1

conformer  shape                                                     ΔE (kcal/mol)
1          C3-C4-C5-O6 180°; C4-C5-O7-H18 -180°; C4-C8-Si9-C10 -63°  0.00
2          C3-C4-C5-O6 1°; C4-C5-O7-H18 -180°; C4-C8-Si9-C10 180°    1.69
3          C3-C4-C5-O6 168°; C4-C5-O7-H18 -5°; C4-C8-Si9-C10 68°     5.43

COc1ccc(COC(=N)CBr)cc1

conformer  shape                                                                                        ΔE (kcal/mol)
1          C1-O2-C3-C4 179°; C5-C6-C7-O8 78°; C6-C7-O8-C9 84°; C7-O8-C9-N10 4°; O8-C9-C11-Br12 -178°    0.00
2          C1-O2-C3-C4 0°; C5-C6-C7-O8 85°; C6-C7-O8-C9 87°; C7-O8-C9-N10 4°; O8-C9-C11-Br12 -176°      0.19
3          C1-O2-C3-C4 180°; C5-C6-C7-O8 84°; C6-C7-O8-C9 180°; C7-O8-C9-N10 0°; O8-C9-C11-Br12 -179°   0.32
4          C1-O2-C3-C4 0°; C5-C6-C7-O8 -102°; C6-C7-O8-C9 -180°; C7-O8-C9-N10 0°; O8-C9-C11-Br12 -180°  0.33

CC(C)CNc1cccc(-c2ccccc2)c1

conformer  shape                                                                       ΔE (kcal/mol)
1          C1-C2-C4-N5 -176°; C2-C4-N5-C6 63°; C4-N5-C6-C7 -160°; C9-C10-C11-C12 140°  0.00
2          C1-C2-C4-N5 -176°; C2-C4-N5-C6 63°; C4-N5-C6-C7 -157°; C9-C10-C11-C12 40°   0.05
3          C1-C2-C4-N5 -177°; C2-C4-N5-C6 63°; C4-N5-C6-C7 25°; C9-C10-C11-C12 -39°    0.16
4          C1-C2-C4-N5 63°; C2-C4-N5-C6 176°; C4-N5-C6-C7 19°; C9-C10-C11-C12 142°     0.46
5          C1-C2-C4-N5 65°; C2-C4-N5-C6 90°; C4-N5-C6-C7 -17°; C9-C10-C11-C12 39°      0.54

CC(=O)CCOC(=O)Cc1ccc(N)cc1

conformer  shape                                                                                       ΔE (kcal/mol)
1          C1-C2-C4-C5 43°; C2-C4-C5-O6 57°; C4-C5-O6-C7 -152°; C5-O6-C7-O8 -9°; O6-C7-C9-C10 -73°     0.00
2          C1-C2-C4-C5 34°; C2-C4-C5-O6 49°; C4-C5-O6-C7 74°; C5-O6-C7-O8 7°; O6-C7-C9-C10 50°         0.99
3          C1-C2-C4-C5 166°; C2-C4-C5-O6 -68°; C4-C5-O6-C7 179°; C5-O6-C7-O8 6°; O6-C7-C9-C10 90°      1.23
4          C1-C2-C4-C5 176°; C2-C4-C5-O6 174°; C4-C5-O6-C7 80°; C5-O6-C7-O8 -2°; O6-C7-C9-C10 149°     1.62
5          C1-C2-C4-C5 -175°; C2-C4-C5-O6 -175°; C4-C5-O6-C7 -79°; C5-O6-C7-O8 1°; O6-C7-C9-C10 -174°  1.76